Geometry, calculated (isolated molecules, Å, at the energy minimum)

18
C5H7F3O3
F -3.40 1.02 -1.29
H 2.53 -0.98 0.59
H -2.30 0.46 -2.88
O 0.51 -1.30 0.22
H -2.52 2.22 -2.65
C -2.34 1.27 -2.15
C 1.69 -1.54 0.99
H 1.19 -0.10 2.57
H 1.87 -2.60 0.94
C 1.47 -1.15 2.43
H -0.26 1.72 -2.01
F 0.51 -1.93 2.98
C -1.06 1.36 -1.37
O -0.75 0.04 -0.91
F 2.62 -1.38 3.11
C 0.34 -0.03 -0.16
O 1.06 0.89 0.13
H -1.17 2.03 -0.52

Structure: O=C(OCCF)OCC(F)F

28
C11H13FO3
O 1.32 -1.54 1.01
C 0.34 -0.36 -1.17
H -1.49 2.31 -2.35
O 3.41 -1.03 0.32
C -4.01 0.23 -0.30
H -3.89 2.41 -2.89
H -0.11 0.68 0.64
H -2.31 -0.44 0.81
C -0.26 0.82 -0.43
C -1.73 0.93 -0.73
C -3.55 1.78 -2.08
H -4.71 -0.35 0.28
H 2.79 -0.39 2.84
H 4.12 -1.30 3.60
H 0.25 1.73 -0.74
C 3.81 -0.75 2.71
C -2.66 0.18 0.00
H 3.39 -2.58 1.70
C 2.08 -1.05 0.21
H -5.52 1.07 -1.58
F 4.65 0.34 2.57
H 4.96 -1.85 1.29
C 3.92 -1.65 1.51
H -0.15 -1.29 -0.88
H 0.25 -0.23 -2.25
O 1.75 -0.46 -0.93
C -4.46 1.03 -1.35
C -2.20 1.72 -1.78

Structure: O=C(OCCF)OCCc1ccccc1

22
C8H9FO3S
C -3.54 1.21 1.09
H 5.00 -1.37 0.03
H -2.53 0.47 2.81
F -4.56 0.29 1.26
C -2.30 0.76 1.80
H -3.88 2.16 1.51
C 1.70 -0.94 -1.10
C 2.28 0.30 -1.00
C -1.02 -0.19 0.10
O -0.81 0.89 -0.39
O -0.58 -1.36 -0.35
H -1.56 1.56 1.79
C 4.04 -1.04 -0.31
H 0.23 -2.25 -1.96
O -1.74 -0.42 1.20
H -3.37 1.33 0.02
C 3.62 0.24 -0.55
C 0.30 -1.27 -1.49
H -0.08 -0.51 -2.17
H 4.25 1.11 -0.42
H 1.74 1.20 -1.24
S 2.80 -2.17 -0.63

Structure: O=C(OCCF)OCc1cccs1

26
C8H14O4
H -0.08 -2.59 -0.08
C 0.54 1.13 -0.87
O 1.58 1.69 -0.25
C -2.34 -3.19 1.17
H -3.33 -3.24 1.60
H -1.79 -4.09 1.44
O -0.04 1.58 -1.83
C -0.85 -0.74 -0.82
H 3.51 4.37 -0.35
H 2.41 2.82 1.72
H -3.06 -2.29 -0.69
H 1.16 3.65 -0.76
C -1.00 -2.01 -0.02
H 3.96 2.69 -0.02
H -1.74 -0.12 -0.75
H -0.76 -1.94 2.23
H -0.64 -0.94 -1.87
C -1.50 -1.92 1.43
H -2.09 -3.73 -1.02
C 1.99 2.95 -0.81
H 2.28 2.81 -1.85
C 3.14 3.42 0.04
C -2.23 -2.89 -0.34
H -2.14 -1.04 1.57
O 0.26 -0.01 -0.25
O 2.76 3.65 1.38

Structure: O=C(OCCO)OCC1CCC1

26
C10H11ClO4
H 2.30 -1.25 -1.42
C 1.71 1.84 -0.28
H 1.33 0.04 -2.18
Cl 3.27 3.31 3.08
H -3.09 -3.32 -0.73
H -3.10 0.19 -0.06
O -3.99 -2.99 -0.73
C -0.77 -0.56 -0.98
H 2.89 -1.05 1.03
H -5.01 -1.39 -0.04
C 2.78 2.22 1.83
H -3.73 -1.95 1.04
C -4.00 -1.78 -0.01
C 2.11 2.72 0.72
H 3.59 0.51 2.82
H 1.89 3.77 0.65
O -1.74 -1.32 -0.49
C 1.55 -0.48 -1.25
C -3.06 -0.76 -0.60
C 3.07 0.87 1.95
C 1.99 0.48 -0.18
H -3.28 -0.58 -1.65
H 1.17 2.21 -1.14
C 2.67 0.00 0.94
O -0.91 0.52 -1.48
O 0.38 -1.22 -0.84

Structure: O=C(OCCO)OCc1ccc(Cl)cc1

35
C14H18O3
H -0.32 -0.53 -5.33
H 0.27 0.94 1.88
H 2.97 -0.87 5.41
C 0.21 0.74 -0.60
C -0.46 0.20 1.57
O -0.26 0.90 -1.83
C 2.00 -1.18 5.05
C -0.80 0.18 -4.67
C 1.68 -1.02 3.71
H -0.66 -1.93 1.44
C 0.05 1.36 -4.14
H -1.50 1.45 -6.31
C 0.73 1.25 -2.81
H -1.27 -0.35 -3.84
H 0.97 -1.33 1.14
C -0.48 -1.98 4.10
C -1.77 1.22 -5.28
H -1.38 0.33 2.12
H 1.19 2.19 -2.51
O 1.36 0.87 -0.26
C 1.07 -1.73 5.93
C -0.17 -2.14 5.45
C 0.09 -1.21 1.77
H -1.04 3.28 -4.66
H -2.83 1.01 -5.23
C -1.19 2.27 -4.30
H -1.76 2.29 -3.37
H 1.31 -1.86 6.97
H -0.90 -2.57 6.12
H 2.41 -0.59 3.02
H -1.45 -2.30 3.73
H 0.81 1.63 -4.88
O -0.81 0.43 0.20
C 0.44 -1.43 3.21
H 1.50 0.48 -2.82

Structure: O=C(OCCc1ccccc1)OCC1CCC1